Acidities, computed (gas phase, 298.15 K, machine-learned potential, ±2 kJ/mol)

**CC(=O)CC(=O)NCN(C)C**

ion formed	atom	deprotonation enthalpy (kJ/mol)
CC(=O)[CH-]C(=O)NCN(C)C	C	1414.9
[CH2-]C(=O)CC(=O)NCN(C)C	C	1465.5
CC(=O)CC(=O)[N-]CN(C)C	N	1467.9

**CC(=O)CC(=O)NC[N+](=O)[O-]**

ion formed	atom	deprotonation enthalpy (kJ/mol)
CC(=O)[CH-]C(=O)NC[N+](=O)[O-]	C	1379.6
CC(=O)CC(=O)[N-]C[N+](=O)[O-]	N	1411.4
CC(=O)CC(=O)N[CH-][N+](=O)[O-]	C	1435.0
[CH2-]C(=O)CC(=O)NC[N+](=O)[O-]	C	1437.2

**CC(=O)CC(=O)NCc1ccccc1**

ion formed	atom	deprotonation enthalpy (kJ/mol)
CC(=O)[CH-]C(=O)NCc1ccccc1	C	1414.4
CC(=O)CC(=O)[N-]Cc1ccccc1	N	1455.8
[CH2-]C(=O)CC(=O)NCc1ccccc1	C	1461.4

**CC(=O)CC(=O)NCc1cccs1**

ion formed	atom	deprotonation enthalpy (kJ/mol)
CC(=O)[CH-]C(=O)NCc1cccs1	C	1413.6
CC(=O)CC(=O)[N-]Cc1cccs1	N	1450.3
[CH2-]C(=O)CC(=O)NCc1cccs1	C	1466.3

**CC(=O)CCC(=O)NCc1ccc(Cl)cc1**

ion formed	atom	deprotonation enthalpy (kJ/mol)
CC(=O)[CH-]CC(=O)NCc1ccc(Cl)cc1	C	1446.0
[CH2-]C(=O)CCC(=O)NCc1ccc(Cl)cc1	C	1455.9
CC(=O)CCC(=O)[N-]Cc1ccc(Cl)cc1	N	1462.1
CC(=O)C[CH-]C(=O)NCc1ccc(Cl)cc1	C	1513.5

**CC(=O)CCNC(=O)CC1CCC1**

ion formed	atom	deprotonation enthalpy (kJ/mol)
CC(=O)[CH-]CNC(=O)CC1CCC1	C	1477.4
[CH2-]C(=O)CCNC(=O)CC1CCC1	C	1479.6
CC(=O)CC[N-]C(=O)CC1CCC1	N	1480.5
CC(=O)CCNC(=O)[CH-]C1CCC1	C	1546.4

**CC(=O)CCNC(=O)CCCO**

ion formed	atom	deprotonation enthalpy (kJ/mol)
[CH2-]C(=O)CCNC(=O)CCCO	C	1438.2
CC(=O)CC[N-]C(=O)CCCO	N	1440.7
CC(=O)[CH-]CNC(=O)CCCO	C	1451.4
CC(=O)CCNC(=O)[CH-]CCO	C	1539.1

**CC(=O)CCNC(=O)Cc1ccco1**

ion formed	atom	deprotonation enthalpy (kJ/mol)
CC(=O)CC[N-]C(=O)Cc1ccco1	N	1467.2
CC(=O)[CH-]CNC(=O)Cc1ccco1	C	1475.4
[CH2-]C(=O)CCNC(=O)Cc1ccco1	C	1478.9
CC(=O)CCNC(=O)[CH-]c1ccco1	C	1485.0